**Proton affinities (calculated, gas phase, 298.15 K, ±0.5 kcal/mol)**

CC(=O)c1cnsc1:

{"ion_formed": "CC(=O)c1c[nH+]sc1", "atom": "N", "proton_affinity_kcal_per_mol": 206.6}

CC(=O)c1cnsn1:

{"ion_formed": "CC(=O)c1cns[nH+]1", "atom": "N", "proton_affinity_kcal_per_mol": 195.7}
{"ion_formed": "CC(=[OH+])c1cnsn1", "atom": "O", "proton_affinity_kcal_per_mol": 195.3}
{"ion_formed": "CC(=O)c1c[nH+]sn1", "atom": "N", "proton_affinity_kcal_per_mol": 195.0}

CC(=O)c1conn1:

{"ion_formed": "CC(=O)c1con[nH+]1", "atom": "N", "proton_affinity_kcal_per_mol": 189.0}
{"ion_formed": "CC(=O)c1co[nH+]n1", "atom": "N", "proton_affinity_kcal_per_mol": 179.8}

CC(=O)c1csnn1:

{"ion_formed": "CC(=O)c1csn[nH+]1", "atom": "N", "proton_affinity_kcal_per_mol": 204.6}
{"ion_formed": "CC(=[OH+])c1csnn1", "atom": "O", "proton_affinity_kcal_per_mol": 197.3}
{"ion_formed": "CC(=O)c1cs[nH+]n1", "atom": "N", "proton_affinity_kcal_per_mol": 197.3}

CC(=O)c1nc[nH]n1:

{"ion_formed": "CC(=O)c1n[nH]c[nH+]1", "atom": "N", "proton_affinity_kcal_per_mol": 215.0}
{"ion_formed": "CC(=O)c1nc[nH][nH+]1", "atom": "N", "proton_affinity_kcal_per_mol": 203.9}

CC(=O)c1ncc(C)o1:

{"ion_formed": "CC(=O)c1[nH+]cc(C)o1", "atom": "N", "proton_affinity_kcal_per_mol": 214.7}

CC(=O)c1ncn[nH]1:

{"ion_formed": "CC(=O)c1[nH]nc[nH+]1", "atom": "N", "proton_affinity_kcal_per_mol": 208.0}
{"ion_formed": "CC(=O)c1nc[nH+][nH]1", "atom": "N", "proton_affinity_kcal_per_mol": 199.7}
{"ion_formed": "CC(=[OH+])c1ncn[nH]1", "atom": "O", "proton_affinity_kcal_per_mol": 191.8}

CC(=O)c1ncno1:

{"ion_formed": "CC(=O)c1[nH+]cno1", "atom": "N", "proton_affinity_kcal_per_mol": 197.7}
{"ion_formed": "CC(=O)c1nc[nH+]o1", "atom": "N", "proton_affinity_kcal_per_mol": 188.3}
{"ion_formed": "CC(=[OH+])c1ncno1", "atom": "O", "proton_affinity_kcal_per_mol": 185.8}

CC(=O)c1nnn[nH]1:

{"ion_formed": "CC(=O)c1n[nH+]n[nH]1", "atom": "N", "proton_affinity_kcal_per_mol": 199.5}
{"ion_formed": "CC(=O)c1[nH]nn[nH+]1", "atom": "N", "proton_affinity_kcal_per_mol": 197.9}
{"ion_formed": "CC(=O)c1nn[nH+][nH]1", "atom": "N", "proton_affinity_kcal_per_mol": 184.5}
{"ion_formed": "CC(=[OH+])c1nnn[nH]1", "atom": "O", "proton_affinity_kcal_per_mol": 180.8}

CC(=O)c1sncc1C:

{"ion_formed": "CC(=O)c1s[nH+]cc1C", "atom": "N", "proton_affinity_kcal_per_mol": 210.7}